Enthalpies of isomers, calculated (isolated molecules, 298.15 K)

**C9H20N4O2S3 (±0.3 kcal/mol)**

isomer	enthalpy above the lowest of these (kcal/mol)
CN(C)[C@@]12SC[C@@](N)(S(N)(=O)=O)[C@H]1SCC[C@@H]2N	6.4
CN(C)[C@@]12SC[C@@](N)(S(N)(=O)=O)[C@H]1SCC[C@H]2N	8.9
CN(C)[C@@]12SC[C@@](N)(S(N)(=O)=O)[C@@H]1SCC[C@@H]2N	0.0
CN(C)[C@@]12SC[C@](N)(S(N)(=O)=O)[C@@H]1SCC[C@H]2N	5.1

**C8H12F4O (±0.2 kcal/mol)**

isomer	enthalpy above the lowest of these (kcal/mol)
FC[C@H]1CC[C@@H](OC(F)(F)F)CC1	0.1
FC[C@H]1CC[C@H](OC(F)(F)F)CC1	0.0

**C17H25N3O2 (±0.3 kcal/mol)**

isomer	enthalpy above the lowest of these (kcal/mol)
CC(=O)[C@@H]1C[C@@](C)(CN[C@H]2CCCc3cncnc32)CCO1	3.1
CC(=O)[C@@H]1C[C@@](C)(CN[C@@H]2CCCc3cncnc32)CCO1	0.5
CC(=O)[C@@H]1C[C@](C)(CN[C@@H]2CCCc3cncnc32)CCO1	0.0
CC(=O)[C@@H]1C[C@](C)(CN[C@H]2CCCc3cncnc32)CCO1	0.7

**C4H7BO3 (±0.18 kcal/mol)**

isomer	enthalpy above the lowest of these (kcal/mol)
O=CC/C=C\B(O)O	0.5
O=CC/C=C/B(O)O	0.0

**C7H9NO5 (±0.2 kcal/mol)**

isomer	enthalpy above the lowest of these (kcal/mol)
CC(=O)O[C@@H]1C(=O)N[C@H]1OC(C)=O	0.0
CC(=O)O[C@@H]1NC(=O)[C@@H]1OC(C)=O	0.0

**C13H25BrClN3O3Si (±0.3 kcal/mol)**

isomer	enthalpy above the lowest of these (kcal/mol)
CCO[C@@]1(Cl)CC[C@@]2(O)N([Si](C)(C)CBr)CN(C(N)=O)[C@@]21C	15.5
CCO[C@@]1(Cl)CC[C@]2(O)N([Si](C)(C)CBr)CN(C(N)=O)[C@@]12C	15.2
CCO[C@@]1(Cl)CC[C@@]2(O)N([Si](C)(C)CBr)CN(C(N)=O)[C@]21C	1.0
CCO[C@@]1(Cl)CC[C@]2(O)N([Si](C)(C)CBr)CN(C(N)=O)[C@]12C	0.0

**C7H9N3O2 (±0.2 kcal/mol)**

isomer	enthalpy above the lowest of these (kcal/mol)
CO/N=C/c1ccc(NO)nc1	0.0
CO/N=C\c1ccc(NO)nc1	1.5

**C7H5NO2 (±0.5 kcal/mol)**

isomer	enthalpy above the lowest of these (kcal/mol)
O=Cc1ccnc(C=O)c1	1.9
C#Cc1nc(C(C)=O)co1	38.7
C#Cc1coc(C(C)=O)n1	39.3
O=Cc1cccc(C=O)n1	0.0
O=Cc1ccc(C=O)nc1	1.5
C#Cc1cc(C(C)=O)on1	63.1
C#Cc1cc(C(C)=O)no1	61.9
O=Cc1ccncc1C=O	6.1